**Calculated tautomers (isolated molecules, 298.15 K, from a machine-learned potential, ±1.5 kJ/mol)**

tautomer A: tautomer B; ΔH (A to B) (kJ/mol); ΔG (A to B) (kJ/mol); B at equilibrium (%)
CCC(=O)C(=O)SC: CC=C(O)C(=O)SC; 13.6; 14.4; <1